Enthalpies of homolysis, computed (gas phase, 298.15 K, some bonds left out, machine-learned potential, ±0.4 kcal/mol)

CP(C)C(O)Cl

bond  radicals formed                        enthalpy of homolysis (kcal/mol)
C-P   [CH3] (methyl radical) + C[P]C(O)Cl    75.6
C-P   C[P]C + O[CH]Cl                        68.3
C-O   CP(C)[CH]Cl + [OH] (hydroxyl radical)  90.6
C-Cl  CP(C)[CH]O + [Cl] (chlorine atom)      79.4
C-H   [CH2]P(C)C(O)Cl + [H] (hydrogen atom)  98.2
C-H   CP(C)[C](O)Cl + [H] (hydrogen atom)    92.6
O-H   CP(C)C([O])Cl + [H] (hydrogen atom)    94.3

CS(=O)(=O)C(O)Cl

bond  radicals formed                             enthalpy of homolysis (kcal/mol)
C-S   [CH3] (methyl radical) + O=[S](=O)C(O)Cl    72.2
C-S   C[S](=O)=O + O[CH]Cl                        63.5
C-O   CS(=O)(=O)[CH]Cl + [OH] (hydroxyl radical)  95.0
C-Cl  CS(=O)(=O)[CH]O + [Cl] (chlorine atom)      76.2
C-H   [CH2]S(=O)(=O)C(O)Cl + [H] (hydrogen atom)  104.5
C-H   CS(=O)(=O)[C](O)Cl + [H] (hydrogen atom)    93.4

CS(=O)C(O)Cl

bond  radicals formed                         enthalpy of homolysis (kcal/mol)
C-S   [CH3] (methyl radical) + O=[S]C(O)Cl    57.1
C-S   C[S]=O + O[CH]Cl                        51.1
C-O   CS(=O)[CH]Cl + [OH] (hydroxyl radical)  97.8
C-Cl  CS(=O)[CH]O + [Cl] (chlorine atom)      79.2
C-H   [CH2]S(=O)C(O)Cl + [H] (hydrogen atom)  102.3
C-H   CS(=O)[C](O)Cl + [H] (hydrogen atom)    93.8

CSC(O)Cl

bond  radicals formed                     enthalpy of homolysis (kcal/mol)
C-S   [CH3] (methyl radical) + OC([S])Cl  75.1
C-S   C[S] + O[CH]Cl                      69.2
C-O   CS[CH]Cl + [OH] (hydroxyl radical)  90.0
C-Cl  CS[CH]O + [Cl] (chlorine atom)      78.5
C-H   [CH2]SC(O)Cl + [H] (hydrogen atom)  95.2
C-H   CS[C](O)Cl + [H] (hydrogen atom)    93.3
O-H   CSC([O])Cl + [H] (hydrogen atom)    101.4